Calculated isomers of C10H17NO2 (isolated molecules, 298.15 K, machine-learned potential, ±2 kJ/mol):

{"isomer": "COC(=O)N1CCC(C2CC2)CC1", "enthalpy_above_the_lowest_of_these_kj_per_mol": 0.0}
{"isomer": "CC(=O)OC1CCN(C2CC2)CC1", "enthalpy_above_the_lowest_of_these_kj_per_mol": 26.2}
{"isomer": "CC(=O)ON1CCC(C2CC2)CC1", "enthalpy_above_the_lowest_of_these_kj_per_mol": 149.6}